## Bond dissociation enthalpies (calculated, isolated molecules, 298.15 K, ±2 kJ/mol)

### N#CCC1CC(=O)N1

| bond | radicals formed | bond dissociation enthalpy (kJ/mol) |
| --- | --- | --- |
| C-C | [C]#N + [CH2]C1CC(=O)N1 | 500 |
| C-C | [CH2]C#N + O=C1C[CH]N1 | 343 |
| C-H | N#C[CH]C1CC(=O)N1 + [H] | 391 |
| C-H | N#CC[C]1CC(=O)N1 + [H] | 411 |
| C-H | N#CCC1[CH]C(=O)N1 + [H] | 425 |
| N-H | N#CCC1CC(=O)[N]1 + [H] | 459 |

### CC(C)C1CC(S(C)(=O)=O)Cc2nccnc21

| bond | radicals formed | bond dissociation enthalpy (kJ/mol) |
| --- | --- | --- |
| C-C | [CH3] + C[CH]C1CC(S(C)(=O)=O)Cc2nccnc21 | 366 |
| C-C | C[CH]C + CS(=O)(=O)C1C[CH]c2nccnc2C1 | 309 |
| C-S | CC(C)C1C[CH]Cc2nccnc21 + C[S](=O)=O | 302 |
| C-S | CC(C)C1CC([S](=O)=O)Cc2nccnc21 + [CH3] | 299 |
| C-H | [CH2]C(C)C1CC(S(C)(=O)=O)Cc2nccnc21 + [H] | 423 |
| C-H | C[C](C)C1CC(S(C)(=O)=O)Cc2nccnc21 + [H] | 404 |
| C-H | CC(C)[C]1CC(S(C)(=O)=O)Cc2nccnc21 + [H] | 353 |
| C-H | CC(C)C1[CH]C(S(C)(=O)=O)Cc2nccnc21 + [H] | 408 |
| C-H | CC(C)C1C[C](S(C)(=O)=O)Cc2nccnc21 + [H] | 409 |
| C-H | [CH2]S(=O)(=O)C1Cc2nccnc2C(C(C)C)C1 + [H] | 438 |
| C-H | CC(C)C1CC(S(C)(=O)=O)[CH]c2nccnc21 + [H] | 369 |
| C-H | CC(C)C1CC(S(C)(=O)=O)Cc2n[c]cnc21 + [H] | 450 |
| C-H | CC(C)C1CC(S(C)(=O)=O)Cc2nc[c]nc21 + [H] | 449 |